Geometry and vibrations, calculated (gas phase, Å, at the energy minimum)

C#C/C=C\O[C@H](C=C)C(N)=O, C8H9NO2:

20
C#C/C=C\O[C@H](C=C)C(N)=O C8H9NO2
C -2.197 3.042 0.463
C -2.105 2.122 -0.313
C -2.010 1.044 -1.234
C -1.002 0.162 -1.223
O 0.005 0.257 -0.327
C 0.987 -0.766 -0.389
C 0.550 -2.029 0.296
C -0.624 -2.177 0.903
C 2.278 -0.263 0.255
N 2.200 0.947 0.840
O 3.274 -0.958 0.222
H -2.284 3.852 1.145
H -2.779 0.926 -1.982
H -0.947 -0.658 -1.927
H 1.237 -0.975 -1.434
H 1.283 -2.825 0.279
H -0.877 -3.109 1.387
H -1.352 -1.379 0.937
H 1.345 1.472 0.814
H 3.018 1.314 1.289

Frequencies (harmonic, cm-1): 24, 51, 73, 75, 120, 186, 220, 282, 299, 324, 340, 369, 464, 535, 553, 576, 604, 607, 658, 662, 724, 736, 786, 920, 933, 946, 954, 986, 1024, 1040, 1102, 1132, 1183, 1276, 1292, 1312, 1355, 1407, 1429, 1452, 1614, 1684, 1695, 1772, 2158, 3030, 3158, 3184, 3191, 3217, 3252, 3462, 3602, 3744
Zero-point energy: 4.202 eV
Entropy at 298.15 K (vibrations below 60 cm^-1 counted as 60): 452.6 J/(mol K)
Rotational constants (GHz): 1.738, 0.687, 0.566

CN(C)[C@H]1C[C@H]1P(C)C, C7H16NP:

25
CN(C)[C@H]1C[C@H]1P(C)C C7H16NP
C -0.600 -0.931 2.880
N -0.036 -0.269 1.717
C 1.319 0.176 1.984
C -0.083 -1.131 0.578
C -1.371 -1.211 -0.172
C -0.169 -0.538 -0.807
P -0.243 1.254 -1.114
C -1.184 1.192 -2.694
C 1.437 1.495 -1.828
H -0.606 -0.241 3.723
H -1.625 -1.229 2.667
H -0.031 -1.828 3.170
H 1.316 0.858 2.833
H 1.999 -0.660 2.212
H 1.706 0.708 1.117
H 0.499 -2.052 0.652
H -1.693 -2.162 -0.568
H -2.155 -0.554 0.179
H 0.329 -1.117 -1.579
H -1.189 2.182 -3.150
H -0.754 0.479 -3.399
H -2.216 0.909 -2.489
H 1.656 0.760 -2.605
H 2.193 1.417 -1.048
H 1.504 2.493 -2.259

Frequencies (harmonic, cm-1): 50, 79, 105, 147, 191, 208, 222, 234, 250, 254, 273, 316, 339, 392, 490, 571, 661, 694, 720, 772, 824, 857, 880, 908, 932, 964, 985, 1033, 1057, 1068, 1072, 1123, 1135, 1142, 1197, 1214, 1264, 1313, 1314, 1327, 1333, 1407, 1439, 1465, 1466, 1469, 1478, 1480, 1489, 1490, 1501, 1503, 1519, 2938, 2943, 3021, 3023, 3033, 3078, 3080, 3108, 3109, 3117, 3124, 3125, 3127, 3129, 3136, 3232
Zero-point energy: 6.010 eV
Entropy at 298.15 K (vibrations below 60 cm^-1 counted as 60): 442.9 J/(mol K)
Rotational constants (GHz): 2.374, 0.862, 0.721

CC[C@H]1N[C@H]1C(=O)OC, C6H11NO2:

20
CC[C@H]1N[C@H]1C(=O)OC C6H11NO2
C 1.126 -1.283 -1.565
C -0.323 -1.453 -1.126
C -1.110 -0.185 -1.310
N -2.316 0.094 -0.541
C -1.122 0.909 -0.292
C -0.396 0.695 0.983
O -0.579 -0.228 1.740
O 0.506 1.663 1.194
C 1.261 1.516 2.403
H 1.628 -0.529 -0.958
H 1.677 -2.216 -1.467
H 1.187 -0.965 -2.606
H -0.366 -1.761 -0.082
H -0.802 -2.238 -1.714
H -1.177 0.160 -2.336
H -2.372 -0.580 0.221
H -1.169 1.935 -0.625
H 1.940 2.359 2.426
H 0.598 1.530 3.264
H 1.810 0.578 2.391

Frequencies (harmonic, cm-1): 50, 73, 132, 160, 174, 210, 250, 255, 336, 415, 448, 475, 700, 756, 795, 832, 863, 912, 952, 1024, 1032, 1063, 1073, 1136, 1159, 1186, 1205, 1218, 1246, 1258, 1294, 1328, 1358, 1419, 1428, 1458, 1485, 1496, 1500, 1507, 1508, 1515, 1779, 3036, 3048, 3067, 3095, 3114, 3122, 3139, 3149, 3183, 3195, 3467
Zero-point energy: 4.654 eV
Entropy at 298.15 K (vibrations below 60 cm^-1 counted as 60): 407.2 J/(mol K)
Rotational constants (GHz): 2.441, 1.176, 0.970